**Bonds broken and formed, computed (isolated molecules, 298.15 K, bond dissociation enthalpies in kcal/mol, ±0.6 kcal/mol)**

NC(=O)C(N)C(=O)OCC(=O)O + S → O=C(O)S + COC(=O)C(N)C(N)=O
Broken: C-C in NC(=O)C(N)C(=O)OCC(=O)O 93.1, S-H in S 90.9
Formed: C-S in O=C(O)S 78.1, C-H in COC(=O)C(N)C(N)=O 100.0
ΔH = 184.0 - 178.1 = 5.9 kcal/mol